**Dissociation curves, computed (gas phase, molecules kept rigid in the shapes that they have in contact, zero with the same shapes far apart, ±0.004 eV)**

CN(C)C1C=C1 and chloroform, ClC(Cl)Cl, N···H

| distance (Å) | energy (eV) |
| --- | --- |
| 1.70 | -0.176 |
| 1.90 | -0.322 |
| 2.10 | -0.355 |
| 2.30 | -0.336 |
| 2.50 | -0.298 |
| 2.80 | -0.232 |
| 3.10 | -0.175 |
| 3.60 | -0.108 |
| 4.10 | -0.067 |
| 5.10 | -0.029 |
| 6.10 | -0.014 |
| 8.10 | -0.004 |

CS[C@@H](O)S and methanethiol, CS, S···S

| distance (Å) | energy (eV) |
| --- | --- |
| 3.48 | -0.130 |
| 3.68 | -0.186 |
| 3.88 | -0.200 |
| 4.08 | -0.191 |
| 4.28 | -0.172 |
| 4.58 | -0.137 |
| 4.88 | -0.106 |
| 5.38 | -0.066 |
| 5.88 | -0.042 |
| 6.88 | -0.018 |
| 7.88 | -0.009 |
| 9.88 | -0.003 |

CC[C@@H](N)Br and formaldehyde, C=O, Br···C

| distance (Å) | energy (eV) |
| --- | --- |
| 3.38 | -0.141 |
| 3.58 | -0.248 |
| 3.78 | -0.273 |
| 3.98 | -0.259 |
| 4.18 | -0.228 |
| 4.48 | -0.177 |
| 4.78 | -0.133 |
| 5.28 | -0.082 |
| 5.78 | -0.052 |
| 6.78 | -0.024 |
| 7.78 | -0.012 |
| 9.78 | -0.005 |

acetone, CC(C)=O and hydrogen peroxide, OO, O···H

| distance (Å) | energy (eV) |
| --- | --- |
| 1.42 | -0.106 |
| 1.62 | -0.331 |
| 1.82 | -0.378 |
| 2.02 | -0.353 |
| 2.22 | -0.305 |
| 2.52 | -0.230 |
| 2.82 | -0.169 |
| 3.32 | -0.102 |
| 3.82 | -0.064 |
| 4.82 | -0.030 |
| 5.82 | -0.016 |
| 7.82 | -0.006 |

C=C[C@@H](C)CN and acetic acid, CC(=O)O, N···H

| distance (Å) | energy (eV) |
| --- | --- |
| 1.33 | -0.202 |
| 1.53 | -0.534 |
| 1.73 | -0.606 |
| 1.93 | -0.568 |
| 2.13 | -0.491 |
| 2.43 | -0.368 |
| 2.73 | -0.266 |
| 3.23 | -0.152 |
| 3.73 | -0.087 |
| 4.73 | -0.032 |
| 5.73 | -0.013 |
| 7.73 | -0.003 |

[O-][N+]#C[C@@H]1CO1 and ethane, CC, N···C

| distance (Å) | energy (eV) |
| --- | --- |
| 2.94 | -0.059 |
| 3.14 | -0.113 |
| 3.34 | -0.125 |
| 3.54 | -0.118 |
| 3.74 | -0.104 |
| 4.04 | -0.080 |
| 4.34 | -0.060 |
| 4.84 | -0.035 |
| 5.34 | -0.020 |
| 6.34 | -0.007 |
| 7.34 | -0.003 |
| 9.34 | -0.001 |